Calculated conformers (isolated molecules, atoms numbered as in the SMILES, hydrogens last, ±0.1 kcal/mol):

**CC(=O)N[C@H]1C(=O)NC(=O)[C@@H]1C#N**

| conformer | shape | energy above the lowest (kcal/mol) |
| --- | --- | --- |
| 1 | C1-C2-N4-C5 175°; C2-N4-C5-C6 -53° | 0.00 |
| 2 | C1-C2-N4-C5 -168°; C2-N4-C5-C6 177° | 2.77 |
| 3 | C1-C2-N4-C5 -170°; C2-N4-C5-C6 177° | 2.86 |
| 4 | C1-C2-N4-C5 18°; C2-N4-C5-C6 84° | 7.01 |

**CCOC[C@H](c1cc2nnoc2cn1)[C@]12CCC[C@H]1CCNCC2**

| conformer | shape | energy above the lowest (kcal/mol) |
| --- | --- | --- |
| 1 | C1-C2-O3-C4 179°; C2-O3-C4-C5 -177°; O3-C4-C5-C6 64°; C4-C5-C6-C7 -62°; C4-C5-C15-C16 65° | 0.00 |
| 2 | C1-C2-O3-C4 179°; C2-O3-C4-C5 76°; O3-C4-C5-C6 -172°; C4-C5-C6-C7 112°; C4-C5-C15-C16 51° | 1.51 |
| 3 | C1-C2-O3-C4 -81°; C2-O3-C4-C5 167°; O3-C4-C5-C6 -67°; C4-C5-C6-C7 115°; C4-C5-C15-C16 -78° | 2.94 |
| 4 | C1-C2-O3-C4 -179°; C2-O3-C4-C5 178°; O3-C4-C5-C6 -64°; C4-C5-C6-C7 -48°; C4-C5-C15-C16 -73° | 3.26 |
| 5 | C1-C2-O3-C4 -178°; C2-O3-C4-C5 -178°; O3-C4-C5-C6 70°; C4-C5-C6-C7 -54°; C4-C5-C15-C16 64° | 4.19 |

**CCOC[C@H](c1cc2nnoc2cn1)[C@]12CCC[C@@H]1CCNCC2**

| conformer | shape | energy above the lowest (kcal/mol) |
| --- | --- | --- |
| 1 | C1-C2-O3-C4 179°; C2-O3-C4-C5 174°; O3-C4-C5-C6 -61°; C4-C5-C6-C7 126°; C4-C5-C15-C16 48° | 0.00 |
| 2 | C1-C2-O3-C4 179°; C2-O3-C4-C5 -81°; O3-C4-C5-C6 -58°; C4-C5-C6-C7 111°; C4-C5-C15-C16 52° | 0.87 |
| 3 | C1-C2-O3-C4 -179°; C2-O3-C4-C5 179°; O3-C4-C5-C6 72°; C4-C5-C6-C7 -42°; C4-C5-C15-C16 67° | 1.53 |
| 4 | C1-C2-O3-C4 -180°; C2-O3-C4-C5 79°; O3-C4-C5-C6 -143°; C4-C5-C6-C7 126°; C4-C5-C15-C16 48° | 1.95 |
| 5 | C1-C2-O3-C4 -179°; C2-O3-C4-C5 176°; O3-C4-C5-C6 -67°; C4-C5-C6-C7 -58°; C4-C5-C15-C16 -76° | 2.96 |

**CCOC[C@H](c1cc2nnoc2cn1)[C@@]12CCC[C@H]1CCNCC2**

| conformer | shape | energy above the lowest (kcal/mol) |
| --- | --- | --- |
| 1 | C1-C2-O3-C4 179°; C2-O3-C4-C5 174°; O3-C4-C5-C6 -56°; C4-C5-C6-C7 118°; C4-C5-C15-C16 67° | 0.00 |
| 2 | C1-C2-O3-C4 -81°; C2-O3-C4-C5 169°; O3-C4-C5-C6 -57°; C4-C5-C6-C7 118°; C4-C5-C15-C16 67° | 1.06 |
| 3 | C1-C2-O3-C4 -64°; C2-O3-C4-C5 -63°; O3-C4-C5-C6 -40°; C4-C5-C6-C7 -48°; C4-C5-C15-C16 72° | 2.15 |
| 4 | C1-C2-O3-C4 71°; C2-O3-C4-C5 172°; O3-C4-C5-C6 -49°; C4-C5-C6-C7 -46°; C4-C5-C15-C16 74° | 2.22 |
| 5 | C1-C2-O3-C4 179°; C2-O3-C4-C5 80°; O3-C4-C5-C6 -146°; C4-C5-C6-C7 -51°; C4-C5-C15-C16 68° | 2.27 |

**CCOC[C@H](c1cc2nnoc2cn1)[C@@]12CCC[C@@H]1CCNCC2**

| conformer | shape | energy above the lowest (kcal/mol) |
| --- | --- | --- |
| 1 | C1-C2-O3-C4 -179°; C2-O3-C4-C5 176°; O3-C4-C5-C6 71°; C4-C5-C6-C7 -49°; C4-C5-C15-C16 -163° | 0.00 |
| 2 | C1-C2-O3-C4 -78°; C2-O3-C4-C5 177°; O3-C4-C5-C6 -56°; C4-C5-C6-C7 -42°; C4-C5-C15-C16 -170° | 1.58 |
| 3 | C1-C2-O3-C4 79°; C2-O3-C4-C5 -176°; O3-C4-C5-C6 67°; C4-C5-C6-C7 -57°; C4-C5-C15-C16 -47° | 2.11 |
| 4 | C1-C2-O3-C4 -179°; C2-O3-C4-C5 179°; O3-C4-C5-C6 -61°; C4-C5-C6-C7 -42°; C4-C5-C15-C16 -179° | 2.42 |
| 5 | C1-C2-O3-C4 -70°; C2-O3-C4-C5 -175°; O3-C4-C5-C6 -166°; C4-C5-C6-C7 -47°; C4-C5-C15-C16 48° | 3.29 |

**OCCC#COc1nc(Br)no1**

| conformer | shape | energy above the lowest (kcal/mol) |
| --- | --- | --- |
| 1 | H13-O1-C2-C3 -66°; O1-C2-C3-C4 58°; C5-O6-C7-N8 1° | 0.00 |
| 2 | H13-O1-C2-C3 61°; O1-C2-C3-C4 -62°; C5-O6-C7-N8 0° | 1.85 |
| 3 | H13-O1-C2-C3 64°; O1-C2-C3-C4 -61°; C5-O6-C7-N8 -180° | 2.35 |
| 4 | H13-O1-C2-C3 180°; O1-C2-C3-C4 180°; C5-O6-C7-N8 0° | 2.46 |
| 5 | H13-O1-C2-C3 -180°; O1-C2-C3-C4 -180°; C5-O6-C7-N8 0° | 2.55 |